**Tautomers, computed (isolated molecules, 298.15 K, machine-learned potential, ±0.014 eV)**

tautomer A: tautomer B, ΔH (A to B) (eV), ΔG (A to B) (eV)
CC1CNC(=O)C1: CC1CN=C(O)C1, 0.502, 0.511
CC1CNC(=O)C1: CC1C=C(O)NC1, 1.161, 1.164